Geometry, calculated (isolated molecules, Å, at the energy minimum)

COc1nnns1, C2H3N3OS

10
COc1nnns1 C2H3N3OS
H 0.539 1.883 0.416
H 1.322 1.135 -0.991
O -0.667 0.609 -0.700
S -1.621 -1.760 0.016
N 0.571 -0.750 0.735
N 0.455 -1.969 1.318
C 0.401 1.571 -0.616
C -0.476 -0.493 -0.003
H 0.080 2.400 -1.235
N -0.604 -2.626 1.061

Rotational constants (GHz): 5.291, 1.911, 1.417

COc1nnsc1/N=N/c1cccc(N(C)c2ccccc2)c1, C16H15N5OS

38
COc1nnsc1/N=N/c1cccc(N(C)c2ccccc2)c1 C16H15N5OS
H -0.879 -1.154 1.762
C 0.299 2.033 -0.022
H 2.655 -1.410 -1.182
C 3.848 -3.139 -0.771
C 1.537 2.620 0.223
C 2.207 -3.509 1.436
C 4.062 -4.234 0.065
H 4.858 -4.934 -0.141
S -2.556 4.928 -1.485
H 3.549 2.268 0.879
C -0.048 -1.850 1.830
H -6.148 1.865 -2.632
C 2.397 0.465 0.873
C 0.104 0.664 0.159
H -6.640 2.324 -0.991
H -0.425 -2.856 1.655
C 2.585 1.826 0.672
H -6.275 0.616 -1.363
N -4.146 5.121 -1.950
N -4.836 4.027 -1.843
C -6.020 1.648 -1.574
C -4.109 2.979 -1.378
C 3.232 -4.412 1.161
N 0.937 -1.511 0.818
H 4.475 -2.990 -1.639
N -0.706 2.916 -0.488
H -0.857 0.228 -0.071
H 0.362 -1.797 2.845
N -1.839 2.386 -0.643
H 1.585 -3.669 2.304
C 1.154 -0.128 0.610
C -2.783 3.280 -1.112
C 1.992 -2.409 0.602
O -4.644 1.776 -1.200
H 1.655 3.681 0.059
H 3.213 -0.149 1.228
H 3.379 -5.256 1.820
C 2.825 -2.242 -0.515

Rotational constants (GHz): 0.558, 0.092, 0.083

COc1nnsc1NC(C)=O, C5H7N3O2S

18
COc1nnsc1NC(C)=O C5H7N3O2S
C -0.679 0.228 0.423
H 2.472 1.556 2.401
C -1.053 -2.322 -2.283
H 3.436 1.665 0.902
N -0.151 1.771 2.039
S -2.142 0.557 1.209
C -1.458 -1.388 -1.178
C 0.289 0.997 1.030
H -1.835 -2.330 -3.035
O -2.595 -1.297 -0.755
H 0.491 -0.702 -0.974
O 1.574 0.957 0.626
N -0.453 -0.637 -0.631
H -0.105 -2.046 -2.738
H 2.149 2.856 1.240
N -1.431 1.645 2.253
C 2.459 1.819 1.345
H -0.967 -3.327 -1.872

Rotational constants (GHz): 1.616, 0.721, 0.502

COc1noc(C(=O)O[C@@H](O)/N=C/c2cncnn2)n1, C9H8N6O5

28
COc1noc(C(=O)O[C@@H](O)/N=C/c2cncnn2)n1 C9H8N6O5
C 0.272 -4.008 -0.251
C 1.674 5.299 1.744
C -2.019 0.971 -0.795
N -0.559 -2.929 -0.104
N -1.275 1.815 0.102
N 1.651 5.426 0.422
C 0.003 -2.080 -0.902
H -0.415 2.805 -1.520
O 1.092 -2.525 -1.523
O 0.034 -5.118 0.418
O -3.348 0.997 -0.495
C 0.326 3.513 1.784
O -1.544 -0.376 -0.579
C 0.265 3.609 0.387
N 1.275 -3.839 -1.080
C 0.976 -6.170 0.177
H 0.638 -7.004 0.779
O 0.225 0.048 -1.919
C -0.409 -0.679 -1.203
C -0.523 2.686 -0.441
H 2.271 6.029 2.271
H -3.432 0.940 0.463
H -0.210 2.734 2.309
H -1.896 1.219 -1.849
N 1.043 4.373 2.481
H 0.983 -6.434 -0.878
H 1.973 -5.856 0.478
N 0.927 4.552 -0.274

Rotational constants (GHz): 0.674, 0.133, 0.124